Bond dissociation enthalpies (calculated, gas phase, 298.15 K, some bonds left out, machine-learned potential, ±0.5 kcal/mol)

**COOc1ccc(C(F)(F)F)cc1**

bond: radicals formed, bond dissociation enthalpy (kcal/mol)
O-O: C[O] + [O]c1ccc(C(F)(F)F)cc1, 20.0
C-O: [CH3] + [O]Oc1ccc(C(F)(F)F)cc1, 69.4
C-O: CO[O] + FC(F)(F)c1cc[c]cc1, 83.5
C-C: COOc1cc[c]cc1 + F[C](F)F, 112.0
C-H: COOc1c[c]c(C(F)(F)F)cc1 + [H], 114.2
C-H: COOc1[c]cc(C(F)(F)F)cc1 + [H], 114.9
C-F: COOc1ccc([C](F)F)cc1 + [F], 120.0

**COCBr**

C-Br: [CH2]OC + [Br], 69.3
C-O: [CH3] + [O]CBr, 84.4
C-O: C[O] + [CH2]Br, 87.2
C-H: CO[CH]Br + [H], 96.8
C-H: [CH2]OCBr + [H], 98.4

**CC(=O)Nc1cc(Cl)[nH]n1**

C-N: C[C]=O + [NH]c1cc(Cl)[nH]n1, 84.8
C-C: [CH3] + O=[C]Nc1cc(Cl)[nH]n1, 89.2
N-H: CC(=O)NC1=N[N]C(Cl)=C1 + [H], 95.4
C-H: [CH2]C(=O)Nc1cc(Cl)[nH]n1 + [H], 98.0
N-H: CC(=O)[N]c1cc(Cl)[nH]n1 + [H], 99.4
C-Cl: CC(=O)Nc1c[c][nH]n1 + [Cl], 100.6
C-N: CC([NH])=O + Clc1c[c]n[nH]1, 116.5
C-H: CC(=O)Nc1[c]c(Cl)[nH]n1 + [H], 122.8

**CN(C)C(O)CC=O**

C-C: CN(C)[CH]O + [CH2]C=O, 79.3
C-N: C[N]C + O=CC[CH]O, 79.7
C-N: [CH3] + C[N]C(O)CC=O, 79.8
C-C: [CH2]C(O)N(C)C + [CH]=O, 85.2
C-H: CN(C)C(O)C[C]=O + [H], 90.2
C-O: CN(C)[CH]CC=O + [OH], 92.2
C-H: CN(C)C(O)[CH]C=O + [H], 92.5
C-H: CN(C)[C](O)CC=O + [H], 92.7
C-H: [CH2]N(C)C(O)CC=O + [H], 94.3
O-H: CN(C)C([O])CC=O + [H], 107.9

**CCCC=CCP(=O)(O)O**

C-C: [CH2]C + [CH2]C=CCP(=O)(O)O, 74.3
C-P: [CH2]C=CCCC + O=[P](O)O, 78.3
C-H: CC[CH]C=CCP(=O)(O)O + [H], 86.0
C-H: CCCC=C[CH]P(=O)(O)O + [H], 86.9
C-C: [CH3] + [CH2]CC=CCP(=O)(O)O, 90.4
C-H: C[CH]CC=CCP(=O)(O)O + [H], 99.0
C-H: [CH2]CCC=CCP(=O)(O)O + [H], 100.2
C-C: [CH]=CCCC + [CH2]P(=O)(O)O, 102.1
C-C: [CH2]CC + [CH]=CCP(=O)(O)O, 102.2
C-H: CCC[C]=CCP(=O)(O)O + [H], 108.6
C-H: CCCC=[C]CP(=O)(O)O + [H], 109.9
O-H: CCCC=CCP([O])(=O)O + [H], 114.9
O-P: CCCC=CC[P](=O)O + [OH], 121.3

**COc1nnoc1C(N)=O**

C-H: [CH2]Oc1nnoc1C(N)=O + [H], 99.9
C-N: COc1nnoc1[C]=O + [NH2], 101.6
C-O: C[O] + NC(=O)c1[c]nno1, 109.3
N-H: COc1nnoc1C([NH])=O + [H], 114.6

**CN(C)CC(=O)c1cccc(S(C)(=O)=O)c1**

C-S: CN(C)CC(=O)c1cccc([S](=O)=O)c1 + [CH3], 72.0
C-N: C[N]C + [CH2]C(=O)c1cccc(S(C)(=O)=O)c1, 73.3
C-H: CN(C)[CH]C(=O)c1cccc(S(C)(=O)=O)c1 + [H], 76.1
C-C: [CH2]N(C)C + CS(=O)(=O)c1cccc([C]=O)c1, 76.6
C-N: [CH3] + C[N]CC(=O)c1cccc(S(C)(=O)=O)c1, 79.6
C-S: CN(C)CC(=O)c1c[c]ccc1 + C[S](=O)=O, 83.2
C-H: [CH2]N(C)CC(=O)c1cccc(S(C)(=O)=O)c1 + [H], 93.1
C-C: CN(C)C[C]=O + CS(=O)(=O)c1c[c]ccc1, 96.9
C-H: [CH2]S(=O)(=O)c1cccc(C(=O)CN(C)C)c1 + [H], 104.4
C-H: CN(C)CC(=O)c1[c]c(S(C)(=O)=O)ccc1 + [H], 111.8
C-H: CN(C)CC(=O)c1[c]ccc(S(C)(=O)=O)c1 + [H], 112.6
C-H: CN(C)CC(=O)c1c[c]cc(S(C)(=O)=O)c1 + [H], 113.2
C-H: CN(C)CC(=O)c1cc[c]c(S(C)(=O)=O)c1 + [H], 114.6

**OB(O)c1cncnn1**

C-H: OB(O)c1[c]ncnn1 + [H], 105.7
C-H: OB(O)c1cn[c]nn1 + [H], 109.6
C-B: O[B]O + [c]1cncnn1, 110.1
O-H: [O]B(O)c1cncnn1 + [H], 111.0
B-O: [OH] + O[B]c1cncnn1, 147.8